Enthalpies of homolysis of COC1CC(S(C)(=O)=O)C(=O)O1 (calculated, isolated molecules, 298.15 K, ±0.5 kcal/mol)

bond	radicals formed	enthalpy of homolysis (kcal/mol)
C-H	[CH2]S(=O)(=O)C1CC(OC)OC1=O + [H]	104.7
C-H	COC1[CH]C(S(C)(=O)=O)C(=O)O1 + [H]	100.6
C-H	CO[C]1CC(S(C)(=O)=O)C(=O)O1 + [H]	99.2
C-H	[CH2]OC1CC(S(C)(=O)=O)C(=O)O1 + [H]	98.8
C-H	COC1C[C](S(C)(=O)=O)C(=O)O1 + [H]	97.1
C-O	C[O] + CS(=O)(=O)C1C[CH]OC1=O	93.2
C-O	[CH3] + CS(=O)(=O)C1CC([O])OC1=O	85.5
C-S	COC1CC([S](=O)=O)C(=O)O1 + [CH3]	74.9
C-S	COC1C[CH]C(=O)O1 + C[S](=O)=O	65.2